Bond dissociation enthalpies (computed, gas phase, 298.15 K, some bonds left out, ±0.5 kcal/mol):

OOCC(O)CC1CC1:

| bond | radicals formed | bond dissociation enthalpy (kcal/mol) |
| --- | --- | --- |
| O-O | [OH] + [O]CC(O)CC1CC1 | 43.9 |
| C-O | [O]O + [CH2]C(O)CC1CC1 | 71.7 |
| C-C | O[CH]COO + [CH2]C1CC1 | 83.7 |
| O-H | [O]OCC(O)CC1CC1 + [H] | 86.1 |
| C-H | OOC[C](O)CC1CC1 + [H] | 94.4 |
| C-O | OOC[CH]CC1CC1 + [OH] | 96.7 |
| C-H | OOCC(O)[CH]C1CC1 + [H] | 99.1 |
| C-C | [CH2]C(O)COO + [CH]1CC1 | 99.1 |
| O-H | [O]C(COO)CC1CC1 + [H] | 106.3 |
| C-H | OOCC(O)C[C]1CC1 + [H] | 106.3 |
| C-H | OOCC(O)CC1[CH]C1 + [H] | 109.0 |

O=C(O)c1cocc1O:

| bond | radicals formed | bond dissociation enthalpy (kcal/mol) |
| --- | --- | --- |
| O-H | [O]c1cocc1C(=O)O + [H] | 86.4 |
| C-O | O=[C]c1cocc1O + [OH] | 111.3 |
| O-H | [O]C(=O)c1cocc1O + [H] | 113.5 |
| C-C | O=[C]O + Oc1[c]coc1 | 119.1 |
| C-O | O=C(O)c1[c]coc1 + [OH] | 119.2 |
| C-H | O=C(O)c1[c]occ1O + [H] | 120.0 |
| C-H | O=C(O)c1co[c]c1O + [H] | 122.5 |

NS(=O)(=O)CF:

| bond | radicals formed | bond dissociation enthalpy (kcal/mol) |
| --- | --- | --- |
| C-S | N[S](=O)=O + [CH2]F | 70.5 |
| N-S | [NH2] + O=[S](=O)CF | 79.1 |
| C-H | NS(=O)(=O)[CH]F + [H] | 100.8 |
| C-F | [CH2]S(N)(=O)=O + [F] | 108.8 |
| N-H | [NH]S(=O)(=O)CF + [H] | 108.9 |

O=P(O)(O)OCCC1CC1:

| bond | radicals formed | bond dissociation enthalpy (kcal/mol) |
| --- | --- | --- |
| C-C | [CH2]OP(=O)(O)O + [CH2]C1CC1 | 88.3 |
| C-O | [O]P(=O)(O)O + [CH2]CC1CC1 | 94.0 |
| C-H | O=P(O)(O)OC[CH]C1CC1 + [H] | 97.9 |
| C-H | O=P(O)(O)O[CH]CC1CC1 + [H] | 99.1 |
| C-C | [CH2]COP(=O)(O)O + [CH]1CC1 | 99.9 |
| C-H | O=P(O)(O)OCC[C]1CC1 + [H] | 107.0 |
| C-H | O=P(O)(O)OCCC1[CH]C1 + [H] | 109.0 |
| O-P | O=[P](O)O + [O]CCC1CC1 | 113.3 |
| O-H | [O]P(=O)(O)OCCC1CC1 + [H] | 115.3 |
| O-P | O=[P](O)OCCC1CC1 + [OH] | 123.4 |

CN(C)C1CC(C#N)CCC1=O:

| bond | radicals formed | bond dissociation enthalpy (kcal/mol) |
| --- | --- | --- |
| C-N | C[N]C + N#CC1C[CH]C(=O)CC1 | 71.1 |
| C-N | [CH3] + C[N]C1CC(C#N)CCC1=O | 78.6 |
| C-H | CN(C)[C]1CC(C#N)CCC1=O + [H] | 79.5 |
| C-H | CN(C)C1C[C](C#N)CCC1=O + [H] | 90.8 |
| C-H | CN(C)C1CC(C#N)C[CH]C1=O + [H] | 93.0 |
| C-H | [CH2]N(C)C1CC(C#N)CCC1=O + [H] | 93.5 |
| C-H | CN(C)C1CC(C#N)[CH]CC1=O + [H] | 100.0 |
| C-H | CN(C)C1[CH]C(C#N)CCC1=O + [H] | 101.0 |
| C-C | CN(C)C1C[CH]CCC1=O + [C]#N | 120.2 |

CC#CC(=O)CC(=O)C(=O)O:

| bond | radicals formed | bond dissociation enthalpy (kcal/mol) |
| --- | --- | --- |
| C-C | CC#C[C]=O + [CH2]C(=O)C(=O)O | 73.4 |
| C-C | [CH2]C(=O)C#CC + O=[C]C(=O)O | 79.8 |
| C-C | CC#CC(=O)C[C]=O + O=[C]O | 81.4 |
| C-H | [CH2]C#CC(=O)CC(=O)C(=O)O + [H] | 90.6 |
| C-H | CC#CC(=O)[CH]C(=O)C(=O)O + [H] | 95.2 |
| C-O | CC#CC(=O)CC(=O)[C]=O + [OH] | 109.3 |
| C-C | [C]#CC + O=[C]CC(=O)C(=O)O | 117.0 |
| C-C | [CH3] + [C]#CC(=O)CC(=O)C(=O)O | 127.7 |

O=CN(CS)Cc1ccco1:

| bond | radicals formed | bond dissociation enthalpy (kcal/mol) |
| --- | --- | --- |
| C-S | [CH2]N(C=O)Cc1ccco1 + [SH] | 69.6 |
| C-N | O=C[N]CS + [CH2]c1ccco1 | 77.9 |
| C-H | O=CN([CH]c1ccco1)CS + [H] | 83.7 |
| S-H | O=CN(C[S])Cc1ccco1 + [H] | 88.2 |
| C-N | O=C[N]Cc1ccco1 + [CH2]S | 89.7 |
| C-H | O=CN([CH]S)Cc1ccco1 + [H] | 93.8 |
| C-H | O=[C]N(CS)Cc1ccco1 + [H] | 94.9 |
| C-N | [CH]=O + SC[N]Cc1ccco1 | 95.2 |
| C-C | [CH2]N(C=O)CS + [c]1ccco1 | 105.9 |
| C-H | O=CN(CS)Cc1cc[c]o1 + [H] | 120.0 |
| C-H | O=CN(CS)Cc1c[c]co1 + [H] | 120.2 |
| C-H | O=CN(CS)Cc1[c]cco1 + [H] | 120.2 |

CC(COC(F)(F)F)N(c1ccnnc1)c1nscc1Cl:

| bond | radicals formed | bond dissociation enthalpy (kcal/mol) |
| --- | --- | --- |
| C-N | C[CH]COC(F)(F)F + Clc1csnc1[N]c1ccnnc1 | 70.5 |
| C-C | [CH3] + FC(F)(F)OC[CH]N(c1ccnnc1)c1nscc1Cl | 82.7 |
| C-C | C[CH]N(c1ccnnc1)c1nscc1Cl + [CH2]OC(F)(F)F | 83.6 |
| C-N | CC(COC(F)(F)F)[N]c1nscc1Cl + [c]1ccnnc1 | 86.0 |
| C-N | CC(COC(F)(F)F)[N]c1ccnnc1 + Clc1[c]nsc1 | 91.4 |
| C-H | C[C](COC(F)(F)F)N(c1ccnnc1)c1nscc1Cl + [H] | 92.6 |
| C-Cl | CC(COC(F)(F)F)N(c1ccnnc1)c1[c]csn1 + [Cl] | 96.3 |
| C-H | CC([CH]OC(F)(F)F)N(c1ccnnc1)c1nscc1Cl + [H] | 99.6 |
| C-O | [CH2]C(C)N(c1ccnnc1)c1nscc1Cl + [O]C(F)(F)F | 100.3 |
| C-H | [CH2]C(COC(F)(F)F)N(c1ccnnc1)c1nscc1Cl + [H] | 103.0 |
| C-O | CC(C[O])N(c1ccnnc1)c1nscc1Cl + F[C](F)F | 105.2 |
| C-H | CC(COC(F)(F)F)N(c1[c]nncc1)c1nscc1Cl + [H] | 105.9 |
| C-H | CC(COC(F)(F)F)N(c1c[c]nnc1)c1nscc1Cl + [H] | 108.7 |
| C-H | CC(COC(F)(F)F)N(c1[c]cnnc1)c1nscc1Cl + [H] | 110.1 |
| C-H | CC(COC(F)(F)F)N(c1ccnnc1)c1ns[c]c1Cl + [H] | 118.2 |
| C-F | CC(CO[C](F)F)N(c1ccnnc1)c1nscc1Cl + [F] | 128.4 |